Calculated forces (±0.00018 hartree/bohr), one bond to hydrogen stretched or pressed. Atoms in the order of the SMILES, hydrogens last

molecule,bond,relaxed length (bohr),length (bohr),"force on H, away from its neighbour (hartree/bohr)",energy above the relaxed shape (hartree)
C=C/C=C/C(=C)c1ccc(OC)cc1,C9–H23,2.043,1.797,0.1303,0.0140
O=C(CC(F)F)NCC1CCC1,C8–H17,2.057,2.468,-0.0775,0.0195